# Electron affinities of radicals (computed, isolated molecules, 298.15 K, ±2 kJ/mol)

radical	anion	electron affinity (kJ/mol)
[NH]CCc1cccnn1	[NH-]CCc1cccnn1	125.7